Computed deprotonation enthalpy by substituent (gas phase, 298.15 K, machine-learned potential, ±0.02 eV):

substituent,molecule,product,deprotonation enthalpy (eV)
chloro,COC(=O)CNC(=O)C(N)Cl,COC(=O)C[N-]C(=O)C(N)Cl,15.025
methylthio,COC(=O)CNC(=O)C(N)SC,COC(=O)C[N-]C(=O)C(N)SC,15.082
acetoxy,COC(=O)CNC(=O)C(N)OC(C)=O,COC(=O)C[N-]C(=O)C(N)OC(C)=O,15.115
ethynyl,C#CC(N)C(=O)NCC(=O)OC,C#CC(N)C(=O)[N-]CC(=O)OC,15.133
dimethylamino,COC(=O)CNC(=O)C(N)N(C)C,COC(=O)C[N-]C(=O)C(N)N(C)C,15.301